Bond strengths (computed, isolated molecules, 298.15 K, machine-learned potential, ±1.8 kJ/mol):

**N=C[N+](=O)[O-]**

bond	radicals formed	bond dissociation enthalpy (kJ/mol)
C-H	N=[C][N+](=O)[O-] + hydrogen atom ([H])	440
N-H	[N]=C[N+](=O)[O-] + hydrogen atom ([H])	419
C-N	[CH]=N + O=[N+][O-]	246

**N=Cc1ccc(F)cc1**

bond	radicals formed	bond dissociation enthalpy (kJ/mol)
C-F	N=Cc1cc[c]cc1 + fluorine atom ([F])	530
C-H	N=Cc1c[c]c(F)cc1 + hydrogen atom ([H])	482
C-H	N=Cc1[c]cc(F)cc1 + hydrogen atom ([H])	474
C-C	[CH]=N + Fc1cc[c]cc1	442
C-H	N=[C]c1ccc(F)cc1 + hydrogen atom ([H])	406
N-H	[N]=Cc1ccc(F)cc1 + hydrogen atom ([H])	384